# Enthalpies of isomers of C8H15BrN2O (calculated, isolated molecules, 298.15 K, ±0.2 kcal/mol)

| isomer | enthalpy above the lowest of these (kcal/mol) |
| --- | --- |
| CN[C@]12CCC[C@H]1CN[C@@H](Br)O2 | 0.0 |
| CN[C@]12CCC[C@H]1CN[C@H](Br)O2 | 1.1 |
| CN[C@]12CCC[C@@H]1CN[C@H](Br)O2 | 2.8 |
| CN[C@]12CCC[C@@H]1CN[C@@H](Br)O2 | 4.3 |